Conformers, computed (gas phase, atoms numbered as in the SMILES, hydrogens last, from a machine-learned potential, ±0.4 kJ/mol):

CCO[C@@H]1C[C@]1(NS(=O)(=O)[C@H]1SCCCN1C(F)F)C(C)(C)C:

conformer  shape                                                                                                                           ΔE (kJ/mol)
1          C1-C2-O3-C4 -171°; C2-O3-C4-C5 174°; C5-C6-N7-S8 119°; C6-N7-S8-O9 8°; N7-S8-C11-S12 177°; S8 on C11 axial; C17 on N16 axial    0.0
2          C1-C2-O3-C4 83°; C2-O3-C4-C5 177°; C5-C6-N7-S8 132°; C6-N7-S8-O9 -15°; N7-S8-C11-S12 64°; S8 on C11 axial; C17 on N16 axial     3.1
3          C1-C2-O3-C4 -67°; C2-O3-C4-C5 -172°; C5-C6-N7-S8 -64°; C6-N7-S8-O9 -114°; N7-S8-C11-S12 54°; S8 on C11 axial; C17 on N16 axial  13.1
4          C1-C2-O3-C4 -174°; C2-O3-C4-C5 -178°; C5-C6-N7-S8 -61°; C6-N7-S8-O9 5°; N7-S8-C11-S12 178°                                      14.9
5          C1-C2-O3-C4 -178°; C2-O3-C4-C5 -82°; C5-C6-N7-S8 124°; C6-N7-S8-O9 133°; N7-S8-C11-S12 173°                                     18.3

CO/C=C/C(=O)CN(C)C:

conformer  shape                                                                  ΔE (kJ/mol)
1          C1-O2-C3-C4 1°; C3-C4-C5-O6 2°; C4-C5-C7-N8 38°; C5-C7-N8-C9 69°       0.0
2          C1-O2-C3-C4 0°; C3-C4-C5-O6 -179°; C4-C5-C7-N8 56°; C5-C7-N8-C9 62°    2.3
3          C1-O2-C3-C4 0°; C3-C4-C5-O6 0°; C4-C5-C7-N8 -180°; C5-C7-N8-C9 65°     7.0
4          C1-O2-C3-C4 0°; C3-C4-C5-O6 -1°; C4-C5-C7-N8 -180°; C5-C7-N8-C9 -70°   8.3
5          C1-O2-C3-C4 179°; C3-C4-C5-O6 -1°; C4-C5-C7-N8 -39°; C5-C7-N8-C9 168°  9.3

CO/C=C\C(=O)CN(C)C:

conformer  shape                                                                     ΔE (kJ/mol)
1          C1-O2-C3-C4 -158°; C3-C4-C5-O6 -169°; C4-C5-C7-N8 62°; C5-C7-N8-C9 -165°  0.0
2          C1-O2-C3-C4 168°; C3-C4-C5-O6 169°; C4-C5-C7-N8 -65°; C5-C7-N8-C9 -72°    0.1
3          C1-O2-C3-C4 172°; C3-C4-C5-O6 172°; C4-C5-C7-N8 -69°; C5-C7-N8-C9 164°    0.3
4          C1-O2-C3-C4 176°; C3-C4-C5-O6 -179°; C4-C5-C7-N8 -179°; C5-C7-N8-C9 65°   0.4
5          C1-O2-C3-C4 176°; C3-C4-C5-O6 180°; C4-C5-C7-N8 177°; C5-C7-N8-C9 71°     1.8

CN[C@@]1(C(C)C)C[C@@H]2CC[C@@H]([Si](C)(C)C)[C@H]21:

conformer  shape                                                       ΔE (kJ/mol)
1          C1-N2-C3-C4 -55°; N2-C3-C4-C5 179°; C10-C11-Si12-C13 -59°   0.0
2          C1-N2-C3-C4 -94°; N2-C3-C4-C5 61°; C10-C11-Si12-C13 -178°   1.2
3          C1-N2-C3-C4 -67°; N2-C3-C4-C5 -69°; C10-C11-Si12-C13 -179°  2.4
4          C1-N2-C3-C4 -102°; N2-C3-C4-C5 59°; C10-C11-Si12-C13 57°    3.0

CN[C@@]1(C(C)C)C[C@@H]2CC[C@H]([Si](C)(C)C)[C@@H]21:

conformer  shape                                                      ΔE (kJ/mol)
1          C1-N2-C3-C4 -175°; N2-C3-C4-C5 72°; C10-C11-Si12-C13 62°   0.0
2          C1-N2-C3-C4 -59°; N2-C3-C4-C5 82°; C10-C11-Si12-C13 174°   2.3
3          C1-N2-C3-C4 -171°; N2-C3-C4-C5 -47°; C10-C11-Si12-C13 61°  3.1
4          C1-N2-C3-C4 -69°; N2-C3-C4-C5 -41°; C10-C11-Si12-C13 -57°  3.2
5          C1-N2-C3-C4 95°; N2-C3-C4-C5 -53°; C10-C11-Si12-C13 177°   5.6

CN(C)CC(=O)OCc1cccs1:

conformer  shape                                                                                     ΔE (kJ/mol)
1          C1-N2-C4-C5 65°; N2-C4-C5-O6 0°; C4-C5-O7-C8 -179°; C5-O7-C8-C9 86°; O7-C8-C9-C10 103°    0.0
2          C1-N2-C4-C5 65°; N2-C4-C5-O6 -4°; C4-C5-O7-C8 175°; C5-O7-C8-C9 -83°; O7-C8-C9-C10 92°    0.2
3          C1-N2-C4-C5 -68°; N2-C4-C5-O6 74°; C4-C5-O7-C8 171°; C5-O7-C8-C9 -81°; O7-C8-C9-C10 97°   0.7
4          C1-N2-C4-C5 -62°; N2-C4-C5-O6 131°; C4-C5-O7-C8 172°; C5-O7-C8-C9 -80°; O7-C8-C9-C10 95°  3.3
5          C1-N2-C4-C5 66°; N2-C4-C5-O6 -1°; C4-C5-O7-C8 -179°; C5-O7-C8-C9 177°; O7-C8-C9-C10 110°  3.7